Isomers of C6H11BO3S2 (computed, isolated molecules, 298.15 K, from a machine-learned potential, ±0.2 kcal/mol):

isomer,relative enthalpy (kcal/mol)
C=C[C@@H](S/C=C/B(O)O)[S@](C)=O,2.3
C=C[C@@H](S/C=C/B(O)O)[S@@](C)=O,2.2
C=C[C@@H](S/C=C\B(O)O)[S@](C)=O,1.1
C=C[C@@H](S/C=C\B(O)O)[S@@](C)=O,0.0